Reaction enthalpies from bond strengths (calculated, gas phase, 298.15 K, bond dissociation enthalpies in kcal/mol, ±0.5 kcal/mol):

Nc1cccc(CCO)c1 + chloromethane (CCl) -> methane (C) + Nc1cccc(C(Cl)CO)c1
Broken: H-C in Nc1cccc(CCO)c1 90.5, C-Cl in chloromethane (CCl) 83.6
Formed: H-C in methane (C) 104.7, C-Cl in Nc1cccc(C(Cl)CO)c1 75.6
ΔH = 174.1 - 180.3 = -6.2 kcal/mol

COC(=O)CC(=O)C=CS + hydrogen sulfide (S) -> methanethiol (CS) + O=C(O)CC(=O)C=CS
Broken: C-O in COC(=O)CC(=O)C=CS 88.6, S-H in hydrogen sulfide (S) 90.9
Formed: C-S in methanethiol (CS) 74.4, O-H in O=C(O)CC(=O)C=CS 110.4
ΔH = 179.5 - 184.8 = -5.3 kcal/mol

CC(=O)OC(O)=CC(=O)CCCO + hydrogen sulfide (S) -> CC(=O)S + O=C(C=C(O)O)CCCO
Broken: C-O in CC(=O)OC(O)=CC(=O)CCCO 68.8, S-H in hydrogen sulfide (S) 90.9
Formed: C-S in CC(=O)S 74.1, O-H in O=C(C=C(O)O)CCCO 86.9
ΔH = 159.7 - 161.0 = -1.3 kcal/mol

FCN1C=CC=CC1 + hydrogen chloride (Cl) -> FCCl + C1=CCNC=C1
Broken: C-N in FCN1C=CC=CC1 66.8, Cl-H in hydrogen chloride (Cl) 103.0
Formed: C-Cl in FCCl 84.9, N-H in C1=CCNC=C1 76.1
ΔH = 169.8 - 161.0 = 8.8 kcal/mol

COC(=O)n1cccc1 + hydrogen chloride (Cl) -> chloromethane (CCl) + O=C(O)n1cccc1
Broken: C-O in COC(=O)n1cccc1 89.1, Cl-H in hydrogen chloride (Cl) 103.0
Formed: C-Cl in chloromethane (CCl) 83.6, O-H in O=C(O)n1cccc1 110.9
ΔH = 192.1 - 194.5 = -2.4 kcal/mol